Bond dissociation enthalpy by substituent, calculated (gas phase, 298.15 K, ±0.02 eV)

substituent: molecule | product | bond dissociation enthalpy (eV)
methylthio: CSCCCC(C)(C)C | CSC[CH]CC(C)(C)C + [H] | 4.188
dimethylamino: CN(C)CCCC(C)(C)C | CN(C)C[CH]CC(C)(C)C + [H] | 4.245
hydroxy: CC(C)(C)CCCO | CC(C)(C)C[CH]CO + [H] | 4.262
benzyl: CC(C)(C)CCCCc1ccccc1 | CC(C)(C)C[CH]CCc1ccccc1 + [H] | 4.265
acetamido: CC(=O)NCCCC(C)(C)C | CC(=O)NC[CH]CC(C)(C)C + [H] | 4.271
methoxycarbonyl: COC(=O)CCCC(C)(C)C | COC(=O)C[CH]CC(C)(C)C + [H] | 4.286
trifluoromethyl: CC(C)(C)CCCC(F)(F)F | CC(C)(C)C[CH]CC(F)(F)F + [H] | 4.292
methoxy: COCCCC(C)(C)C | COC[CH]CC(C)(C)C + [H] | 4.301